## Bond dissociation enthalpies (computed, isolated molecules, 298.15 K, some bonds left out, machine-learned potential, ±1.9 kJ/mol)

### C#CBCCC=C

bond	radicals formed	bond dissociation enthalpy (kJ/mol)
C-B	[C]#C + [BH]CCC=C	610.1
C-H	[C]#CBCCC=C + [H]	546.9
C-H	[CH]=CCCBC#C + [H]	466.3
C-H	C#CBCC[C]=C + [H]	450.5
B-H	C#C[B]CCC=C + [H]	423.0
C-C	C#CBC[CH2] + [CH]=C	416.3
C-B	[BH]C#C + [CH2]CC=C	413.8
C-H	C#CB[CH]CC=C + [H]	373.2
C-H	C#CBC[CH]C=C + [H]	352.2
C-C	C#CB[CH2] + [CH2]C=C	276.0

### C#CBCP(C)C

bond	radicals formed	bond dissociation enthalpy (kJ/mol)
C-B	[C]#C + [BH]CP(C)C	611.4
C-H	[C]#CBCP(C)C + [H]	547.5
B-H	C#C[B]CP(C)C + [H]	419.7
C-H	C#CBCP([CH2])C + [H]	408.1
C-B	[BH]C#C + [CH2]P(C)C	403.2
C-H	C#CB[CH]P(C)C + [H]	348.5
C-P	C#CBC[P]C + [CH3]	295.2
C-P	C#CB[CH2] + C[P]C	279.7

### C#CCBC

bond	radicals formed	bond dissociation enthalpy (kJ/mol)
C-H	[C]#CCBC + [H]	553.3
C-C	[C]#C + [CH2]BC	497.9
B-H	C#CC[B]C + [H]	437.1
C-H	C#CCB[CH2] + [H]	397.6
C-B	C#C[CH2] + [BH]C	390.1
C-H	C#C[CH]BC + [H]	347.9

### C#CCBC(=C)C

bond	radicals formed	bond dissociation enthalpy (kJ/mol)
C-H	[C]#CCBC(=C)C + [H]	550.1
C-C	[C]#C + [CH2]BC(=C)C	491.0
C-H	[CH]=C(C)BCC#C + [H]	457.1
B-H	C#CC[B]C(=C)C + [H]	441.4
C-B	C#C[CH2] + [BH]C(=C)C	388.0
C-H	C#CCBC([CH2])=C + [H]	374.3
C-C	C#CCB[C]=C + [CH3]	365.2
C-H	C#C[CH]BC(=C)C + [H]	342.6

### C#CCBCB(O)O

bond	radicals formed	bond dissociation enthalpy (kJ/mol)
B-O	C#CCBC[B]O + [OH]	628.0
C-H	[C]#CCBCB(O)O + [H]	551.5
C-C	[C]#C + [CH2]BCB(O)O	512.6
O-H	C#CCBCB([O])O + [H]	481.1
B-H	C#CC[B]CB(O)O + [H]	438.0
C-B	C#CCB[CH2] + O[B]O	430.3
C-H	C#CCB[CH]B(O)O + [H]	409.4
C-B	C#C[CH2] + [BH]CB(O)O	404.4
C-H	C#C[CH]BCB(O)O + [H]	355.7

### C#CCBCC(C)=O

bond	radicals formed	bond dissociation enthalpy (kJ/mol)
C-H	[C]#CCBCC(C)=O + [H]	554.6
C-C	[C]#C + [CH2]BCC(C)=O	495.5
B-H	C#CC[B]CC(C)=O + [H]	438.8
C-H	C#CCBCC([CH2])=O + [H]	404.3
C-B	C#C[CH2] + [BH]CC(C)=O	392.6
C-H	C#CCB[CH]C(C)=O + [H]	384.2
C-C	C#CCBC[C]=O + [CH3]	352.5
C-H	C#C[CH]BCC(C)=O + [H]	348.0
C-C	C#CCB[CH2] + C[C]=O	321.0

### C#CCBCc1ccco1

bond	radicals formed	bond dissociation enthalpy (kJ/mol)
C-H	[C]#CCBCc1ccco1 + [H]	552.1
C-H	C#CCBCc1[c]cco1 + [H]	504.6
C-H	C#CCBCc1c[c]co1 + [H]	501.3
C-H	C#CCBCc1cc[c]o1 + [H]	501.0
C-C	[C]#C + [CH2]BCc1ccco1	495.7
B-H	C#CC[B]Cc1ccco1 + [H]	442.2
C-C	C#CCB[CH2] + [c]1ccco1	438.6
C-B	C#C[CH2] + [BH]Cc1ccco1	397.1
C-H	C#C[CH]BCc1ccco1 + [H]	347.1
C-H	C#CCB[CH]c1ccco1 + [H]	319.7

### C=C(C)BCc1ccc(OC)cc1

bond	radicals formed	bond dissociation enthalpy (kJ/mol)
C-B	C=[C]C + [BH]Cc1ccc(OC)cc1	471.0
C-H	C=C(C)BCc1c[c]c(OC)cc1 + [H]	470.1
C-H	C=C(C)BCc1[c]cc(OC)cc1 + [H]	468.9
C-H	[CH]=C(C)BCc1ccc(OC)cc1 + [H]	456.4
B-H	C=C(C)[B]Cc1ccc(OC)cc1 + [H]	435.9
C-O	C=C(C)BCc1cc[c]cc1 + C[O]	425.7
C-H	[CH2]Oc1ccc(CBC(=C)C)cc1 + [H]	407.6
C-C	[CH2]BC(=C)C + COc1cc[c]cc1	399.6
C-B	[BH]C(=C)C + [CH2]c1ccc(OC)cc1	380.0
C-H	[CH2]C(=C)BCc1ccc(OC)cc1 + [H]	371.8
C-C	C=[C]BCc1ccc(OC)cc1 + [CH3]	363.7
C-H	C=C(C)B[CH]c1ccc(OC)cc1 + [H]	330.1
C-O	C=C(C)BCc1ccc([O])cc1 + [CH3]	263.1